Computed length of the C=O bond by substituent (isolated molecules)

substituent: molecule, length of the C=O bond (Å)
bromo: CN(CBr)C(=O)CCc1ccccc1, 1.218
nitro: CN(C[N+](=O)[O-])C(=O)CCc1ccccc1, 1.219
chloro: CN(CCl)C(=O)CCc1ccccc1, 1.219
fluoro: CN(CF)C(=O)CCc1ccccc1, 1.219
acetoxy: CC(=O)OCN(C)C(=O)CCc1ccccc1, 1.220
cyano: CN(CC#N)C(=O)CCc1ccccc1, 1.220
methoxycarbonyl: COC(=O)CN(C)C(=O)CCc1ccccc1, 1.220
trifluoromethyl: CN(CC(F)(F)F)C(=O)CCc1ccccc1, 1.221
methoxy: COCN(C)C(=O)CCc1ccccc1, 1.221
methylsulfonyl: CN(CS(C)(=O)=O)C(=O)CCc1ccccc1, 1.222
mercapto: CN(CS)C(=O)CCc1ccccc1, 1.222
carbamoyl: CN(CC(N)=O)C(=O)CCc1ccccc1, 1.223
methylthio: CSCN(C)C(=O)CCc1ccccc1, 1.223
acetyl: CC(=O)CN(C)C(=O)CCc1ccccc1, 1.223
hydroxy: CN(CO)C(=O)CCc1ccccc1, 1.223
ethynyl: C#CCN(C)C(=O)CCc1ccccc1, 1.223
tert-butyl: CN(CC(C)(C)C)C(=O)CCc1ccccc1, 1.224
formyl: CN(CC=O)C(=O)CCc1ccccc1, 1.224
dimethylamino: CN(C)CN(C)C(=O)CCc1ccccc1, 1.225
amino: CN(CN)C(=O)CCc1ccccc1, 1.225
H: CN(C)C(=O)CCc1ccccc1, 1.225
ethyl: CCCN(C)C(=O)CCc1ccccc1, 1.225
cyclopropyl: CN(CC1CC1)C(=O)CCc1ccccc1, 1.226
aminomethyl: CN(CCN)C(=O)CCc1ccccc1, 1.226
methyl: CCN(C)C(=O)CCc1ccccc1, 1.226
vinyl: C=CCN(C)C(=O)CCc1ccccc1, 1.226
hydroxymethyl: CN(CCO)C(=O)CCc1ccccc1, 1.227
dimethylphosphino: CN(CP(C)C)C(=O)CCc1ccccc1, 1.227
acetamido: CC(=O)NCN(C)C(=O)CCc1ccccc1, 1.228
carboxy: CN(CC(=O)O)C(=O)CCc1ccccc1, 1.239

nitro: C#CCNC(=O)OC[N+](=O)[O-], 1.204
fluoro: C#CCNC(=O)OCF, 1.205
chloro: C#CCNC(=O)OCCl, 1.205
bromo: C#CCNC(=O)OCBr, 1.206
acetoxy: C#CCNC(=O)OCOC(C)=O, 1.206
trifluoromethyl: C#CCNC(=O)OCC(F)(F)F, 1.206
methylsulfonyl: C#CCNC(=O)OCS(C)(=O)=O, 1.207
cyano: C#CCNC(=O)OCC#N, 1.207
tert-butyl: C#CCNC(=O)OCC(C)(C)C, 1.208
acetyl: C#CCNC(=O)OCC(C)=O, 1.208
carboxy: C#CCNC(=O)OCC(=O)O, 1.208
formyl: C#CCNC(=O)OCC=O, 1.208
methyl: C#CCNC(=O)OCC, 1.208
ethynyl: C#CCNC(=O)OCC#C, 1.208
methoxycarbonyl: C#CCNC(=O)OCC(=O)OC, 1.208
ethyl: C#CCNC(=O)OCCC, 1.209
isopropyl: C#CCNC(=O)OCC(C)C, 1.209
cyclopropyl: C#CCNC(=O)OCC1CC1, 1.209
methylthio: C#CCNC(=O)OCSC, 1.209
benzyl: C#CCNC(=O)OCCc1ccccc1, 1.209
phenyl: C#CCNC(=O)OCc1ccccc1, 1.209
dimethylamino: C#CCNC(=O)OCN(C)C, 1.209
amino: C#CCNC(=O)OCN, 1.209
mercapto: C#CCNC(=O)OCS, 1.209
H: C#CCNC(=O)OC, 1.210
aminomethyl: C#CCNC(=O)OCCN, 1.210
methoxy: C#CCNC(=O)OCOC, 1.211
vinyl: C#CCNC(=O)OCC=C, 1.211
carbamoyl: C#CCNC(=O)OCC(N)=O, 1.214
hydroxy: C#CCNC(=O)OCO, 1.215
acetamido: C#CCNC(=O)OCNC(C)=O, 1.215
hydroxymethyl: C#CCNC(=O)OCCO, 1.215

cyano: N#Cn1ccc(=O)cc1, 1.222
formyl: O=Cn1ccc(=O)cc1, 1.223
methylsulfonyl: CS(=O)(=O)n1ccc(=O)cc1, 1.224
acetyl: CC(=O)n1ccc(=O)cc1, 1.224
methoxycarbonyl: COC(=O)n1ccc(=O)cc1, 1.224
carbamoyl: NC(=O)n1ccc(=O)cc1, 1.225
difluoromethyl: O=c1ccn(C(F)F)cc1, 1.225
dihydroxyboryl: O=c1ccn(B(O)O)cc1, 1.226
cyanomethyl: N#CCn1ccc(=O)cc1, 1.226
fluoromethyl: O=c1ccn(CF)cc1, 1.226
chloromethyl: O=c1ccn(CCl)cc1, 1.226
4-cyanophenyl: N#Cc1ccc(-n2ccc(=O)cc2)cc1, 1.226
mercapto: O=c1ccn(S)cc1, 1.226
propynyl: CC#Cn1ccc(=O)cc1, 1.226
chloro: O=c1ccn(Cl)cc1, 1.226
vinyl: C=Cn1ccc(=O)cc1, 1.227
2-furyl: O=c1ccn(-c2ccco2)cc1, 1.227
methylthio: CSn1ccc(=O)cc1, 1.227
2-oxopropyl: CC(=O)Cn1ccc(=O)cc1, 1.227
hydroxymethyl: O=c1ccn(CO)cc1, 1.228
carboxymethyl: O=C(O)Cn1ccc(=O)cc1, 1.228
4-fluorophenyl: O=c1ccn(-c2ccc(F)cc2)cc1, 1.228
phenoxy: O=c1ccn(Oc2ccccc2)cc1, 1.228
dimethylphosphino: CP(C)n1ccc(=O)cc1, 1.228
isopropenyl: C=C(C)n1ccc(=O)cc1, 1.228
H: O=c1cc[nH]cc1, 1.228
hydroxy: O=c1ccn(O)cc1, 1.228
phenyl: O=c1ccn(-c2ccccc2)cc1, 1.228
4-methylphenyl: Cc1ccc(-n2ccc(=O)cc2)cc1, 1.228
amino: Nn1ccc(=O)cc1, 1.228
aminomethyl: NCn1ccc(=O)cc1, 1.228
2-hydroxyethyl: O=c1ccn(CCO)cc1, 1.229
trimethylsilyl: C[Si](C)(C)n1ccc(=O)cc1, 1.229
4-methoxyphenyl: COc1ccc(-n2ccc(=O)cc2)cc1, 1.229
benzyl: O=c1ccn(Cc2ccccc2)cc1, 1.229
4-aminophenyl: Nc1ccc(-n2ccc(=O)cc2)cc1, 1.229
dimethylamino: CN(C)n1ccc(=O)cc1, 1.229
cyclobutyl: O=c1ccn(C2CCC2)cc1, 1.229
isopropyl: CC(C)n1ccc(=O)cc1, 1.229
tert-butyl: CC(C)(C)n1ccc(=O)cc1, 1.230